## Computed bonds broken and formed (isolated molecules, 298.15 K, bond dissociation enthalpies in kJ/mol, ±2 kJ/mol)

OCCc1ccc(Cl)cc1 + methane (C) -> CC(O)Cc1ccc(Cl)cc1 + hydrogen ([H][H]): ΔH 33.9 kJ/mol
  broken: C-H in OCCc1ccc(Cl)cc1 399.3, C-H in methane (C) 438.0
  formed: C-C in CC(O)Cc1ccc(Cl)cc1 368.0, H-H in hydrogen ([H][H]) 435.4